Computed bond lengths and angles (isolated molecules, atoms numbered as in the SMILES, hydrogens last):

NNc1cccc(Nc2ncc(O)s2)c1O:

bond: length (Å)
- N1-N2: 1.408
- N2-C3: 1.389
- C3:C4: 1.390
- C4:C5: 1.394
- C5:C6: 1.381
- C6:C7: 1.401
- C7-N8: 1.420
- N8-C9: 1.368
- C9:N10: 1.297
- N10:C11: 1.389
- C11:C12: 1.350
- C12-O13: 1.355
- C12:S14: 1.738
- C7:C15: 1.391
- C15-O16: 1.358
- C15:C3: 1.410
- S14:C9: 1.747
- N1-H17: 1.016
- N1-H18: 1.011
- N2-H19: 1.006
- C4-H20: 1.080
- C5-H21: 1.080
- C6-H22: 1.082
- N8-H23: 1.005
- C11-H24: 1.078
- O13-H25: 0.960
- O16-H26: 0.983

angle: value (degrees)
- N1-N2-C3: 119.7
- N2-C3-C4: 123.1
- N2-C3-C15: 117.0
- C4-C3-C15: 119.9
- C3-C4-C5: 120.0
- C4-C5-C6: 120.4
- C5-C6-C7: 120.1
- C6-C7-N8: 117.4
- C6-C7-C15: 120.1
- N8-C7-C15: 122.4
- C7-N8-C9: 125.5
- N8-C9-N10: 125.3
- N8-C9-S14: 119.6
- N10-C9-S14: 115.1

C1C[C@@H]2CCNCC[C@@]23CCCS[C@@H]3C1:

bond: length (Å)
- C1-C2: 1.522
- C2-C3: 1.540
- C3-C4: 1.534
- C4-C5: 1.525
- C5-N6: 1.456
- N6-C7: 1.456
- C7-C8: 1.525
- C8-C9: 1.542
- C9-C10: 1.542
- C10-C11: 1.525
- C11-C12: 1.520
- C12-S13: 1.804
- S13-C14: 1.815
- C14-C15: 1.529
- C15-C1: 1.536
- C9-C3: 1.573
- C14-C9: 1.549
- C1-H16: 1.090
- C1-H17: 1.091
- C2-H18: 1.092
- C2-H19: 1.092
- C3-H20: 1.094
- C4-H21: 1.093
- C4-H22: 1.092
- C5-H23: 1.090
- C5-H24: 1.101
- N6-H25: 1.011
- C7-H26: 1.098
- C7-H27: 1.091
- C8-H28: 1.092
- C8-H29: 1.091
- C10-H30: 1.090
- C10-H31: 1.096
- C11-H32: 1.091
- C11-H33: 1.093
- C12-H34: 1.092
- C12-H35: 1.089
- C14-H36: 1.094
- C15-H37: 1.092
- C15-H38: 1.091

angle: value (degrees)
- C2-C1-C15: 110.3
- C1-C2-C3: 111.1
- C2-C3-C4: 107.5
- C2-C3-C9: 112.7
- C4-C3-C9: 116.3
- C3-C4-C5: 118.3
- C4-C5-N6: 111.9
- C5-N6-C7: 114.7
- N6-C7-C8: 113.1
- C7-C8-C9: 118.0
- C8-C9-C10: 111.9
- C8-C9-C3: 113.6
- C8-C9-C14: 108.9
- C10-C9-C3: 107.4

C1C[C@@H]2CCNCC[C@@]23CCCS[C@H]3C1:

bond: length (Å)
- C1-C2: 1.519
- C2-C3: 1.532
- C3-C4: 1.533
- C4-C5: 1.553
- C5-N6: 1.457
- N6-C7: 1.461
- C7-C8: 1.522
- C8-C9: 1.539
- C9-C10: 1.539
- C10-C11: 1.526
- C11-C12: 1.520
- C12-S13: 1.807
- S13-C14: 1.822
- C14-C15: 1.527
- C15-C1: 1.522
- C9-C3: 1.560
- C14-C9: 1.552
- C1-H16: 1.091
- C1-H17: 1.094
- C2-H18: 1.092
- C2-H19: 1.093
- C3-H20: 1.090
- C4-H21: 1.092
- C4-H22: 1.092
- C5-H23: 1.099
- C5-H24: 1.089
- N6-H25: 1.009
- C7-H26: 1.092
- C7-H27: 1.099
- C8-H28: 1.089
- C8-H29: 1.093
- C10-H30: 1.093
- C10-H31: 1.093
- C11-H32: 1.091
- C11-H33: 1.093
- C12-H34: 1.089
- C12-H35: 1.091
- C14-H36: 1.095
- C15-H37: 1.090
- C15-H38: 1.093

angle: value (degrees)
- C2-C1-C15: 109.2
- C1-C2-C3: 113.0
- C2-C3-C4: 111.5
- C2-C3-C9: 113.2
- C4-C3-C9: 112.5
- C3-C4-C5: 113.6
- C4-C5-N6: 112.4
- C5-N6-C7: 113.9
- N6-C7-C8: 112.7
- C7-C8-C9: 117.8
- C8-C9-C10: 110.8
- C8-C9-C3: 110.2
- C8-C9-C14: 107.0
- C10-C9-C3: 107.7

C1C[C@@H]2CCNCC[C@]23CCCS[C@@H]3C1:

bond: length (Å)
- C1-C2: 1.519
- C2-C3: 1.529
- C3-C4: 1.530
- C4-C5: 1.528
- C5-N6: 1.452
- N6-C7: 1.460
- C7-C8: 1.532
- C8-C9: 1.541
- C9-C10: 1.538
- C10-C11: 1.529
- C11-C12: 1.519
- C12-S13: 1.805
- S13-C14: 1.821
- C14-C15: 1.529
- C15-C1: 1.521
- C9-C3: 1.557
- C14-C9: 1.556
- C1-H16: 1.091
- C1-H17: 1.094
- C2-H18: 1.094
- C2-H19: 1.092
- C3-H20: 1.099
- C4-H21: 1.094
- C4-H22: 1.096
- C5-H23: 1.093
- C5-H24: 1.092
- N6-H25: 1.009
- C7-H26: 1.094
- C7-H27: 1.091
- C8-H28: 1.092
- C8-H29: 1.094
- C10-H30: 1.090
- C10-H31: 1.093
- C11-H32: 1.093
- C11-H33: 1.091
- C12-H34: 1.091
- C12-H35: 1.089
- C14-H36: 1.096
- C15-H37: 1.090
- C15-H38: 1.092

angle: value (degrees)
- C2-C1-C15: 110.3
- C1-C2-C3: 111.6
- C2-C3-C4: 108.7
- C2-C3-C9: 113.4
- C4-C3-C9: 116.0
- C3-C4-C5: 117.9
- C4-C5-N6: 115.5
- C5-N6-C7: 116.4
- N6-C7-C8: 118.9
- C7-C8-C9: 119.4
- C8-C9-C10: 112.1
- C8-C9-C3: 108.3
- C8-C9-C14: 107.5
- C10-C9-C3: 111.8